## Bonds broken and formed (calculated, gas phase, 298.15 K, bond dissociation enthalpies in kcal/mol, ±0.7 kcal/mol)

NC(=O)c1ccc2cc(-c3ccccc3)oc2c1 + CCl (chloromethane) -> CNC(=O)c1ccc2cc(-c3ccccc3)oc2c1 + Cl (hydrogen chloride): ΔH -2.1 kcal/mol
  broken: N-H in NC(=O)c1ccc2cc(-c3ccccc3)oc2c1 109.9, C-Cl in CCl (chloromethane) 83.6
  formed: N-C in CNC(=O)c1ccc2cc(-c3ccccc3)oc2c1 92.6, H-Cl in Cl (hydrogen chloride) 103.0